Bond strengths (calculated, isolated molecules, 298.15 K, from a machine-learned potential, ±0.5 kcal/mol)

**CC(=O)COC(=O)c1cccc(C(C)(C)C)c1**

| bond | radicals formed | bond dissociation enthalpy (kcal/mol) |
| --- | --- | --- |
| C-H | CC(=O)COC(=O)c1[c]ccc(C(C)(C)C)c1 + [H] | 114.0 |
| C-H | CC(=O)COC(=O)c1c[c]cc(C(C)(C)C)c1 + [H] | 112.7 |
| C-H | CC(=O)COC(=O)c1[c]c(C(C)(C)C)ccc1 + [H] | 112.5 |
| C-H | CC(=O)COC(=O)c1cc[c]c(C(C)(C)C)c1 + [H] | 111.5 |
| C-C | CC(=O)CO[C]=O + CC(C)(C)c1c[c]ccc1 | 109.3 |
| C-H | [CH2]C(C)(C)c1cccc(C(=O)OCC(C)=O)c1 + [H] | 102.3 |
| C-O | CC(=O)C[O] + CC(C)(C)c1cccc([C]=O)c1 | 99.3 |
| C-C | CC(=O)COC(=O)c1c[c]ccc1 + C[C](C)C | 99.1 |
| C-H | [CH2]C(=O)COC(=O)c1cccc(C(C)(C)C)c1 + [H] | 96.3 |
| C-H | CC(=O)[CH]OC(=O)c1cccc(C(C)(C)C)c1 + [H] | 89.7 |
| C-C | [CH3] + CC(C)(C)c1cccc(C(=O)OC[C]=O)c1 | 85.4 |
| C-O | [CH2]C(C)=O + CC(C)(C)c1cccc(C([O])=O)c1 | 81.6 |
| C-C | C[C]=O + [CH2]OC(=O)c1cccc(C(C)(C)C)c1 | 81.3 |
| C-C | C[C](C)c1cccc(C(=O)OCC(C)=O)c1 + [CH3] | 76.1 |

**CC=CCS(C)(=O)=O**

| bond | radicals formed | bond dissociation enthalpy (kcal/mol) |
| --- | --- | --- |
| C-H | CC=[C]CS(C)(=O)=O + [H] | 110.6 |
| C-H | C[C]=CCS(C)(=O)=O + [H] | 108.4 |
| C-C | [CH]=CC + [CH2]S(C)(=O)=O | 105.2 |
| C-H | [CH2]S(=O)(=O)CC=CC + [H] | 104.8 |
| C-C | [CH3] + [CH]=CCS(C)(=O)=O | 102.5 |
| C-H | CC=C[CH]S(C)(=O)=O + [H] | 88.0 |
| C-H | [CH2]C=CCS(C)(=O)=O + [H] | 87.3 |
| C-S | CC=CC[S](=O)=O + [CH3] | 72.1 |
| C-S | [CH2]C=CC + C[S](=O)=O | 58.5 |

**O=CCCC1CCC1**

| bond | radicals formed | bond dissociation enthalpy (kcal/mol) |
| --- | --- | --- |
| C-H | O=CCCC1[CH]CC1 + [H] | 100.5 |
| C-H | O=CCCC1C[CH]C1 + [H] | 100.0 |
| C-H | O=CC[CH]C1CCC1 + [H] | 98.5 |
| C-H | O=CCC[C]1CCC1 + [H] | 98.4 |
| C-C | [CH2]CC=O + [CH]1CCC1 | 90.2 |
| C-H | O=C[CH]CC1CCC1 + [H] | 90.1 |
| C-H | O=[C]CCC1CCC1 + [H] | 89.1 |
| C-C | [CH]=O + [CH2]CC1CCC1 | 83.8 |
| C-C | [CH2]C=O + [CH2]C1CCC1 | 81.9 |

**C=C(C)CC(=N)CC(=O)O**

| bond | radicals formed | bond dissociation enthalpy (kcal/mol) |
| --- | --- | --- |
| C-H | [CH]=C(C)CC(=N)CC(=O)O + [H] | 112.4 |
| O-H | C=C(C)CC(=N)CC([O])=O + [H] | 111.2 |
| C-O | C=C(C)CC(=N)C[C]=O + [OH] | 109.9 |
| C-C | C=[C]CC(=N)CC(=O)O + [CH3] | 99.6 |
| N-H | C=C(C)CC(=[N])CC(=O)O + [H] | 91.9 |
| C-C | C=[C]C + [CH2]C(=N)CC(=O)O | 90.5 |
| C-H | [CH2]C(=C)CC(=N)CC(=O)O + [H] | 89.0 |
| C-H | C=C(C)CC(=N)[CH]C(=O)O + [H] | 88.4 |
| C-C | C=C(C)C[C]=N + [CH2]C(=O)O | 86.1 |
| C-H | C=C(C)[CH]C(=N)CC(=O)O + [H] | 85.2 |
| C-C | [CH2]C(=N)CC(=C)C + O=[C]O | 84.3 |
| C-C | [CH2]C(=C)C + N=[C]CC(=O)O | 78.3 |

**N#Cc1ccc(C2=CCCC2)cc1**

| bond | radicals formed | bond dissociation enthalpy (kcal/mol) |
| --- | --- | --- |
| C-C | [C]#N + [c]1ccc(C2=CCCC2)cc1 | 134.6 |
| C-C | N#Cc1cc[c]cc1 + [C]1=CCCC1 | 121.8 |
| C-H | N#Cc1[c]cc(C2=CCCC2)cc1 + [H] | 114.3 |
| C-H | N#Cc1ccc(C2=[C]CCC2)cc1 + [H] | 113.4 |
| C-H | N#Cc1c[c]c(C2=CCCC2)cc1 + [H] | 112.8 |
| C-H | N#Cc1ccc(C2=CC[CH]C2)cc1 + [H] | 97.0 |
| C-H | N#Cc1ccc(C2=CCC[CH]2)cc1 + [H] | 85.7 |
| C-H | N#Cc1ccc(C2=C[CH]CC2)cc1 + [H] | 78.8 |

**O=C(O)CNC(=O)c1cccc(C(F)(F)F)c1**

| bond | radicals formed | bond dissociation enthalpy (kcal/mol) |
| --- | --- | --- |
| C-F | O=C(O)CNC(=O)c1cccc([C](F)F)c1 + [F] | 119.2 |
| C-H | O=C(O)CNC(=O)c1cc[c]c(C(F)(F)F)c1 + [H] | 114.4 |
| C-H | O=C(O)CNC(=O)c1c[c]cc(C(F)(F)F)c1 + [H] | 113.5 |
| C-H | O=C(O)CNC(=O)c1[c]c(C(F)(F)F)ccc1 + [H] | 112.6 |
| O-H | [O]C(=O)CNC(=O)c1cccc(C(F)(F)F)c1 + [H] | 112.4 |
| C-H | O=C(O)CNC(=O)c1[c]ccc(C(F)(F)F)c1 + [H] | 111.8 |
| C-O | O=[C]CNC(=O)c1cccc(C(F)(F)F)c1 + [OH] | 111.3 |
| C-C | O=C(O)CNC(=O)c1c[c]ccc1 + F[C](F)F | 110.1 |
| N-H | O=C(O)C[N]C(=O)c1cccc(C(F)(F)F)c1 + [H] | 109.7 |
| C-C | O=[C]NCC(=O)O + FC(F)(F)c1c[c]ccc1 | 102.2 |
| C-N | [NH]CC(=O)O + O=[C]c1cccc(C(F)(F)F)c1 | 97.5 |
| C-N | [CH2]C(=O)O + [NH]C(=O)c1cccc(C(F)(F)F)c1 | 91.2 |
| C-C | O=[C]O + [CH2]NC(=O)c1cccc(C(F)(F)F)c1 | 86.0 |
| C-H | O=C(O)[CH]NC(=O)c1cccc(C(F)(F)F)c1 + [H] | 84.2 |